Isomers, calculated (gas phase, 298.15 K, ±1 kJ/mol):

**C14H18O**

{"isomer": "C=CO[C@H](/C=C/CC)c1ccc(C)cc1", "enthalpy_above_the_lowest_of_these_kj_per_mol": 0.0}
{"isomer": "C=CO[C@H](/C=C\\CC)c1ccc(C)cc1", "enthalpy_above_the_lowest_of_these_kj_per_mol": 5.8}

**C9H11F3O**

{"isomer": "O=C(/C=C\\C(F)(F)F)CC1CCC1", "enthalpy_above_the_lowest_of_these_kj_per_mol": 20.1}
{"isomer": "O=C(/C=C/C(F)(F)F)CC1CCC1", "enthalpy_above_the_lowest_of_these_kj_per_mol": 0.0}